Conformers, calculated (isolated molecules, atoms numbered as in the SMILES, hydrogens last, ±0.1 kcal/mol):

CC(=O)C/C=C/[C@@H]1C[C@@H]1[SiH3]:

conformer,shape,ΔE (kcal/mol)
1,C1-C2-C4-C5 90°; C2-C4-C5-C6 -114°; C5-C6-C7-C8 -19°,0.00
2,C1-C2-C4-C5 167°; C2-C4-C5-C6 -128°; C5-C6-C7-C8 -22°,0.51
3,C1-C2-C4-C5 -84°; C2-C4-C5-C6 115°; C5-C6-C7-C8 -21°,0.65
4,C1-C2-C4-C5 -177°; C2-C4-C5-C6 127°; C5-C6-C7-C8 -19°,0.70
5,C1-C2-C4-C5 -48°; C2-C4-C5-C6 -110°; C5-C6-C7-C8 -21°,0.73

CC(=O)C/C=C/[C@@H]1C[C@H]1[SiH3]:

conformer,shape,ΔE (kcal/mol)
1,C1-C2-C4-C5 -167°; C2-C4-C5-C6 125°; C5-C6-C7-C8 92°,0.00
2,C1-C2-C4-C5 84°; C2-C4-C5-C6 -112°; C5-C6-C7-C8 -20°,0.12
3,C1-C2-C4-C5 -169°; C2-C4-C5-C6 127°; C5-C6-C7-C8 39°,0.75
4,C1-C2-C4-C5 66°; C2-C4-C5-C6 108°; C5-C6-C7-C8 31°,1.60

CC(=O)C/C=C\[C@@H]1C[C@@H]1[SiH3]:

conformer,shape,ΔE (kcal/mol)
1,C1-C2-C4-C5 -62°; C2-C4-C5-C6 -67°; C5-C6-C7-C8 -164°,0.00
2,C1-C2-C4-C5 72°; C2-C4-C5-C6 78°; C5-C6-C7-C8 -155°,0.14
3,C1-C2-C4-C5 164°; C2-C4-C5-C6 -136°; C5-C6-C7-C8 151°,0.65
4,C1-C2-C4-C5 -79°; C2-C4-C5-C6 110°; C5-C6-C7-C8 155°,0.95

CC(=O)C/C=C/[C@@H]1C[C@@H]1c1ccc(Cl)cc1:

conformer,shape,ΔE (kcal/mol)
1,C1-C2-C4-C5 94°; C2-C4-C5-C6 -106°; C5-C6-C7-C8 -9°; C8-C9-C10-C11 -173°,0.00
2,C1-C2-C4-C5 -86°; C2-C4-C5-C6 107°; C5-C6-C7-C8 -155°; C8-C9-C10-C11 30°,0.62
3,C1-C2-C4-C5 -84°; C2-C4-C5-C6 102°; C5-C6-C7-C8 -164°; C8-C9-C10-C11 -166°,0.87
4,C1-C2-C4-C5 -180°; C2-C4-C5-C6 110°; C5-C6-C7-C8 -162°; C8-C9-C10-C11 -134°,1.18
5,C1-C2-C4-C5 -178°; C2-C4-C5-C6 107°; C5-C6-C7-C8 -165°; C8-C9-C10-C11 -134°,1.18

CC(=O)C/C=C\[C@@H]1C[C@@H]1c1ccc(Cl)cc1:

conformer,shape,ΔE (kcal/mol)
1,C1-C2-C4-C5 -72°; C2-C4-C5-C6 -72°; C5-C6-C7-C8 -173°; C8-C9-C10-C11 -159°,0.00
2,C1-C2-C4-C5 60°; C2-C4-C5-C6 -104°; C5-C6-C7-C8 -151°; C8-C9-C10-C11 27°,1.11
3,C1-C2-C4-C5 85°; C2-C4-C5-C6 -135°; C5-C6-C7-C8 157°; C8-C9-C10-C11 153°,1.12

CC(=O)C/C=C\[C@@H]1C[C@H]1c1ccc(Cl)cc1:

conformer,shape,ΔE (kcal/mol)
1,C1-C2-C4-C5 78°; C2-C4-C5-C6 -97°; C5-C6-C7-C8 -163°; C8-C9-C10-C11 -153°,0.00
2,C1-C2-C4-C5 -180°; C2-C4-C5-C6 -89°; C5-C6-C7-C8 148°; C8-C9-C10-C11 -154°,0.41
3,C1-C2-C4-C5 70°; C2-C4-C5-C6 72°; C5-C6-C7-C8 -147°; C8-C9-C10-C11 34°,0.43
4,C1-C2-C4-C5 -172°; C2-C4-C5-C6 127°; C5-C6-C7-C8 147°; C8-C9-C10-C11 32°,2.11